**Computed reaction thermochemistry (gas phase, 298.15 K, ±0.03 eV)**

reaction	type	reaction enthalpy (eV)	ΔG (eV)
NC(C(=O)NCO)C(F)(F)F + C → CC(F)(F)F + NCC(=O)NCO	exchange of groups with methane	-0.069	-0.153
NC(C(=O)NCO)C(F)(F)F → NC(C(=O)NC=O)C(F)(F)F + [H][H]	loss of hydrogen from the alcohol	0.495	0.120
NC(C(=O)NCO)C(F)(F)F + ClCl → NC(C(=O)NC(O)Cl)C(F)(F)F + Cl	chlorination of a saturated carbon	-1.354	-1.305
NC(C(=O)NCO)C(F)(F)F + C → CC(N)C(F)(F)F + O=CNCO	exchange of groups with methane	0.192	0.090
NC(C(=O)NCO)C(F)(F)F + ClCl → NC(Cl)(C(=O)NCO)C(F)(F)F + Cl	chlorination of a saturated carbon	-1.238	-1.199
NC(C(=O)NCO)C(F)(F)F + O → NC(C(=O)O)C(F)(F)F + NCO	hydrolysis of the C(=O)-N bond	0.352	0.274
O=CN(CBr)COC(F)(F)F + Cl → O=CN(CCl)COC(F)(F)F + Br	exchange of bromine for chlorine	0.093	0.083
O=CN(CBr)COC(F)(F)F + ClCl → O=CN(COC(F)(F)F)C(Cl)Br + Cl	chlorination of a saturated carbon	-1.003	-0.969
O=CN(CBr)COC(F)(F)F + ClCl → O=CN(CBr)C(Cl)OC(F)(F)F + Cl	chlorination of a saturated carbon	-1.071	-1.041
O=CN(CBr)COC(F)(F)F + O → FC(F)(F)OCNCBr + O=CO	hydrolysis of the C(=O)-N bond	0.134	0.074
O=CN(CBr)COC(F)(F)F + OO → O=C(O)N(CBr)COC(F)(F)F + O	oxidation of the C(=O)-H group with hydrogen peroxide	-3.577	-3.518
O=CN(CBr)COC(F)(F)F + N → NCN(C=O)COC(F)(F)F + Br	exchange of bromine for amino	0.012	0.045
FCCOCBr + ClCl → FCC(Cl)OCBr + Cl	chlorination of a saturated carbon	-1.331	-1.297
FCCOCBr + N → NCOCCF + Br	exchange of bromine for amino	0.062	0.096
FCCOCBr + ClCl → FCCOC(Cl)Br + Cl	chlorination of a saturated carbon	-1.188	-1.155
FCCOCBr + Cl → FCCOCCl + Br	exchange of bromine for chlorine	0.077	0.075
FCCOCBr + C → CCF + COCBr	exchange of groups with methane	0.153	0.065
FCCOCBr + C → CCOCBr + CF	exchange of groups with methane	0.175	0.115
CC(CC[N+](=O)[O-])C(F)(F)F + C → CC(C)CC[N+](=O)[O-] + FC(F)F	exchange of groups with methane	0.361	0.274
CC(CC[N+](=O)[O-])C(F)(F)F + C → CCC(C)C(F)(F)F + C[N+](=O)[O-]	exchange of groups with methane	0.170	0.034
CC(CC[N+](=O)[O-])C(F)(F)F + ClCl → O=[N+]([O-])CCC(CCl)C(F)(F)F + Cl	chlorination of a saturated carbon	-1.123	-1.083
CC(CC[N+](=O)[O-])C(F)(F)F + 3 [H][H] → CC(CCN)C(F)(F)F + 2 O	reduction of the nitro group with hydrogen	-4.501	-4.363
CC(CC[N+](=O)[O-])C(F)(F)F + ClCl → CC(CC(Cl)[N+](=O)[O-])C(F)(F)F + Cl	chlorination of a saturated carbon	-1.065	-1.038